**Effects of one substituent, calculated (gas phase, 298.15 K, machine-learned potential, ±2 kJ/mol)**

Bond dissociation enthalpy

{"substituent": "isopropyl", "molecule": "COOc1ccc(C(C)C)cc1", "product": "COOc1c[c]c(C(C)C)cc1 + [H]", "bond_dissociation_enthalpy_kj_per_mol": 468.2}
{"substituent": "methylthio", "molecule": "COOc1ccc(SC)cc1", "product": "COOc1c[c]c(SC)cc1 + [H]", "bond_dissociation_enthalpy_kj_per_mol": 469.8}
{"substituent": "H", "molecule": "COOc1ccccc1 (methylperoxybenzene)", "product": "COOc1c[c]ccc1 + [H]", "bond_dissociation_enthalpy_kj_per_mol": 471.1}
{"substituent": "mercapto", "molecule": "COOc1ccc(S)cc1", "product": "COOc1c[c]c(S)cc1 + [H]", "bond_dissociation_enthalpy_kj_per_mol": 472.2}
{"substituent": "amino", "molecule": "COOc1ccc(N)cc1", "product": "COOc1c[c]c(N)cc1 + [H]", "bond_dissociation_enthalpy_kj_per_mol": 473.3}
{"substituent": "formyl", "molecule": "COOc1ccc(C=O)cc1", "product": "COOc1c[c]c(C=O)cc1 + [H]", "bond_dissociation_enthalpy_kj_per_mol": 473.5}
{"substituent": "hydroxy", "molecule": "COOc1ccc(O)cc1", "product": "COOc1c[c]c(O)cc1 + [H]", "bond_dissociation_enthalpy_kj_per_mol": 473.6}
{"substituent": "ethynyl", "molecule": "C#Cc1ccc(OOC)cc1", "product": "C#Cc1[c]cc(OOC)cc1 + [H]", "bond_dissociation_enthalpy_kj_per_mol": 476.5}

Deprotonation enthalpy

{"substituent": "chloro", "molecule": "O=C(CP(=O)(O)O)NCCl", "product": "O=C([CH-]P(=O)(O)O)NCCl", "deprotonation_enthalpy_kj_per_mol": 1403.8}
{"substituent": "trifluoromethyl", "molecule": "O=C(CP(=O)(O)O)NCC(F)(F)F", "product": "O=C([CH-]P(=O)(O)O)NCC(F)(F)F", "deprotonation_enthalpy_kj_per_mol": 1407.0}
{"substituent": "methylthio", "molecule": "CSCNC(=O)CP(=O)(O)O", "product": "CSCNC(=O)[CH-]P(=O)(O)O", "deprotonation_enthalpy_kj_per_mol": 1413.9}
{"substituent": "dimethylamino", "molecule": "CN(C)CNC(=O)CP(=O)(O)O", "product": "CN(C)CNC(=O)[CH-]P(=O)(O)O", "deprotonation_enthalpy_kj_per_mol": 1433.0}
{"substituent": "tert-butyl", "molecule": "CC(C)(C)CNC(=O)CP(=O)(O)O", "product": "CC(C)(C)CNC(=O)[CH-]P(=O)(O)O", "deprotonation_enthalpy_kj_per_mol": 1439.3}
{"substituent": "methyl", "molecule": "CCNC(=O)CP(=O)(O)O", "product": "CCNC(=O)[CH-]P(=O)(O)O", "deprotonation_enthalpy_kj_per_mol": 1440.0}
{"substituent": "ethyl", "molecule": "CCCNC(=O)CP(=O)(O)O", "product": "CCCNC(=O)[CH-]P(=O)(O)O", "deprotonation_enthalpy_kj_per_mol": 1440.5}
{"substituent": "H", "molecule": "CNC(=O)CP(=O)(O)O", "product": "CNC(=O)[CH-]P(=O)(O)O", "deprotonation_enthalpy_kj_per_mol": 1440.6}

{"substituent": "cyano", "molecule": "N#Cc1ccc2nc(C3CC3)[nH]c2c1", "product": "N#Cc1ccc2nc(C3CC3)[n-]c2c1", "deprotonation_enthalpy_kj_per_mol": 1373.9}
{"substituent": "methylsulfonyl", "molecule": "CS(=O)(=O)c1ccc2nc(C3CC3)[nH]c2c1", "product": "CS(=O)(=O)c1ccc2nc(C3CC3)[n-]c2c1", "deprotonation_enthalpy_kj_per_mol": 1374.9}
{"substituent": "trifluoromethyl", "molecule": "FC(F)(F)c1ccc2nc(C3CC3)[nH]c2c1", "product": "FC(F)(F)c1ccc2nc(C3CC3)[n-]c2c1", "deprotonation_enthalpy_kj_per_mol": 1389.1}
{"substituent": "carboxy", "molecule": "O=C(O)c1ccc2nc(C3CC3)[nH]c2c1", "product": "O=C(O)c1ccc2nc(C3CC3)[n-]c2c1", "deprotonation_enthalpy_kj_per_mol": 1392.5}
{"substituent": "acetyl", "molecule": "CC(=O)c1ccc2nc(C3CC3)[nH]c2c1", "product": "CC(=O)c1ccc2nc(C3CC3)[n-]c2c1", "deprotonation_enthalpy_kj_per_mol": 1393.2}
{"substituent": "carbamoyl", "molecule": "NC(=O)c1ccc2nc(C3CC3)[nH]c2c1", "product": "NC(=O)c1ccc2nc(C3CC3)[n-]c2c1", "deprotonation_enthalpy_kj_per_mol": 1397.3}
{"substituent": "bromo", "molecule": "Brc1ccc2nc(C3CC3)[nH]c2c1", "product": "Brc1ccc2nc(C3CC3)[n-]c2c1", "deprotonation_enthalpy_kj_per_mol": 1399.5}
{"substituent": "acetamido", "molecule": "CC(=O)Nc1ccc2nc(C3CC3)[nH]c2c1", "product": "CC(=O)Nc1ccc2nc(C3CC3)[n-]c2c1", "deprotonation_enthalpy_kj_per_mol": 1402.1}
{"substituent": "chloro", "molecule": "Clc1ccc2nc(C3CC3)[nH]c2c1", "product": "Clc1ccc2nc(C3CC3)[n-]c2c1", "deprotonation_enthalpy_kj_per_mol": 1402.3}
{"substituent": "acetoxy", "molecule": "CC(=O)Oc1ccc2nc(C3CC3)[nH]c2c1", "product": "CC(=O)Oc1ccc2nc(C3CC3)[n-]c2c1", "deprotonation_enthalpy_kj_per_mol": 1402.8}
{"substituent": "fluoro", "molecule": "Fc1ccc2nc(C3CC3)[nH]c2c1", "product": "Fc1ccc2nc(C3CC3)[n-]c2c1", "deprotonation_enthalpy_kj_per_mol": 1404.5}
{"substituent": "mercapto", "molecule": "Sc1ccc2nc(C3CC3)[nH]c2c1", "product": "Sc1ccc2nc(C3CC3)[n-]c2c1", "deprotonation_enthalpy_kj_per_mol": 1404.8}
{"substituent": "hydroxymethyl", "molecule": "OCc1ccc2nc(C3CC3)[nH]c2c1", "product": "OCc1ccc2nc(C3CC3)[n-]c2c1", "deprotonation_enthalpy_kj_per_mol": 1409.4}
{"substituent": "phenyl", "molecule": "c1ccc(-c2ccc3nc(C4CC4)[nH]c3c2)cc1", "product": "c1ccc(-c2ccc3nc(C4CC4)[n-]c3c2)cc1", "deprotonation_enthalpy_kj_per_mol": 1411.3}
{"substituent": "vinyl", "molecule": "C=Cc1ccc2nc(C3CC3)[nH]c2c1", "product": "C=Cc1ccc2nc(C3CC3)[n-]c2c1", "deprotonation_enthalpy_kj_per_mol": 1412.6}
{"substituent": "aminomethyl", "molecule": "NCc1ccc2nc(C3CC3)[nH]c2c1", "product": "NCc1ccc2nc(C3CC3)[n-]c2c1", "deprotonation_enthalpy_kj_per_mol": 1416.4}
{"substituent": "H", "molecule": "c1ccc2[nH]c(C3CC3)nc2c1", "product": "c1ccc2[n-]c(C3CC3)nc2c1", "deprotonation_enthalpy_kj_per_mol": 1419.6}
{"substituent": "tert-butyl", "molecule": "CC(C)(C)c1ccc2nc(C3CC3)[nH]c2c1", "product": "CC(C)(C)c1ccc2nc(C3CC3)[n-]c2c1", "deprotonation_enthalpy_kj_per_mol": 1425.7}
{"substituent": "cyclopropyl", "molecule": "c1cc2nc(C3CC3)[nH]c2cc1C1CC1", "product": "c1cc2nc(C3CC3)[n-]c2cc1C1CC1", "deprotonation_enthalpy_kj_per_mol": 1426.5}
{"substituent": "amino", "molecule": "Nc1ccc2nc(C3CC3)[nH]c2c1", "product": "Nc1ccc2nc(C3CC3)[n-]c2c1", "deprotonation_enthalpy_kj_per_mol": 1434.0}